Calculated electron affinities of radicals (isolated molecules, 298.15 K, ±1.7 kJ/mol)

{"radical": "[NH]CC=CF", "anion": "[NH-]CC=CF", "electron_affinity_kj_per_mol": 99}